Bond strengths (computed, isolated molecules, 298.15 K, ±1.9 kJ/mol)

ClCC1C=CC=C1

bond,radicals formed,bond dissociation enthalpy (kJ/mol)
C-C,[CH2]Cl + [CH]1C=CC=C1,293
C-H,ClC[C]1C=CC=C1 + hydrogen atom ([H]),337
C-Cl,chlorine atom ([Cl]) + [CH2]C1C=CC=C1,357
C-H,Cl[CH]C1C=CC=C1 + hydrogen atom ([H]),410
C-H,ClCC1C=[C]C=C1 + hydrogen atom ([H]),483
C-H,ClCC1[C]=CC=C1 + hydrogen atom ([H]),487

FC(F)(F)C1C=CC=C1

bond,radicals formed,bond dissociation enthalpy (kJ/mol)
C-C,F[C](F)F + [CH]1C=CC=C1,339
C-H,FC(F)(F)[C]1C=CC=C1 + hydrogen atom ([H]),345
C-H,FC(F)(F)C1C=[C]C=C1 + hydrogen atom ([H]),486
C-H,FC(F)(F)C1[C]=CC=C1 + hydrogen atom ([H]),492
C-F,fluorine atom ([F]) + F[C](F)C1C=CC=C1,533

FCC1C=CC=C1

bond,radicals formed,bond dissociation enthalpy (kJ/mol)
C-C,[CH2]F + [CH]1C=CC=C1,307
C-H,FC[C]1C=CC=C1 + hydrogen atom ([H]),340
C-H,F[CH]C1C=CC=C1 + hydrogen atom ([H]),418
C-F,fluorine atom ([F]) + [CH2]C1C=CC=C1,474
C-H,FCC1C=[C]C=C1 + hydrogen atom ([H]),484
C-H,FCC1[C]=CC=C1 + hydrogen atom ([H]),487

N#CCC1C=CC=C1

bond,radicals formed,bond dissociation enthalpy (kJ/mol)
C-C,[CH2]C#N + [CH]1C=CC=C1,270
C-H,N#CC[C]1C=CC=C1 + hydrogen atom ([H]),337
C-H,N#C[CH]C1C=CC=C1 + hydrogen atom ([H]),390
C-H,N#CCC1C=[C]C=C1 + hydrogen atom ([H]),484
C-H,N#CCC1[C]=CC=C1 + hydrogen atom ([H]),487
C-C,[C]#N + [CH2]C1C=CC=C1,507

NC(=O)C1C=CC=C1

bond,radicals formed,bond dissociation enthalpy (kJ/mol)
C-C,N[C]=O + [CH]1C=CC=C1,287
C-H,NC(=O)[C]1C=CC=C1 + hydrogen atom ([H]),331
C-N,amino radical ([NH2]) + O=[C]C1C=CC=C1,418
N-H,[NH]C(=O)C1C=CC=C1 + hydrogen atom ([H]),472
C-H,NC(=O)C1C=[C]C=C1 + hydrogen atom ([H]),483
C-H,NC(=O)C1[C]=CC=C1 + hydrogen atom ([H]),487

O=C(O)CC1C=CC=C1

bond,radicals formed,bond dissociation enthalpy (kJ/mol)
C-C,[CH2]C(=O)O + [CH]1C=CC=C1,283
C-H,O=C(O)C[C]1C=CC=C1 + hydrogen atom ([H]),339
C-C,O=[C]O + [CH2]C1C=CC=C1,392
C-H,O=C(O)[CH]C1C=CC=C1 + hydrogen atom ([H]),394
C-O,O=[C]CC1C=CC=C1 + hydroxyl radical ([OH]),457
O-H,[O]C(=O)CC1C=CC=C1 + hydrogen atom ([H]),460
C-H,O=C(O)CC1C=[C]C=C1 + hydrogen atom ([H]),483
C-H,O=C(O)CC1[C]=CC=C1 + hydrogen atom ([H]),486

OB(O)C1C=CC=C1

bond,radicals formed,bond dissociation enthalpy (kJ/mol)
C-H,OB(O)[C]1C=CC=C1 + hydrogen atom ([H]),337
C-B,O[B]O + [CH]1C=CC=C1,367
O-H,[O]B(O)C1C=CC=C1 + hydrogen atom ([H]),474
C-H,OB(O)C1C=[C]C=C1 + hydrogen atom ([H]),483
C-H,OB(O)C1[C]=CC=C1 + hydrogen atom ([H]),485
B-O,hydroxyl radical ([OH]) + O[B]C1C=CC=C1,629

OC1C=CC=C1

bond,radicals formed,bond dissociation enthalpy (kJ/mol)
C-H,O[C]1C=CC=C1 + hydrogen atom ([H]),293
C-O,hydroxyl radical ([OH]) + [CH]1C=CC=C1,307
O-H,[O]C1C=CC=C1 + hydrogen atom ([H]),444
C-H,OC1C=[C]C=C1 + hydrogen atom ([H]),481
C-H,OC1[C]=CC=C1 + hydrogen atom ([H]),488